Proton affinity by substituent, computed (gas phase, 298.15 K, ±0.5 kcal/mol)

substituent: molecule; product; proton affinity (kcal/mol)
- hydroxy: CC(=O)OCOCO; CC(=O)OC[OH+]CO; 190.0
- mercapto: CC(=O)OCOCS; CC(=O)OC[OH+]CS; 193.0
- formyl: CC(=O)OCOCC=O; CC(=O)OC[OH+]CC=O; 193.2
- carboxy: CC(=O)OCOCC(=O)O; CC(=O)OC[OH+]CC(=O)O; 194.0
- ethynyl: C#CCOCOC(C)=O; C#CC[OH+]COC(C)=O; 194.3
- H: COCOC(C)=O; C[OH+]COC(C)=O; 196.2
- acetoxy: CC(=O)OCOCOC(C)=O; CC(=O)OC[OH+]COC(C)=O; 196.3
- methoxycarbonyl: COC(=O)COCOC(C)=O; COC(=O)C[OH+]COC(C)=O; 198.0
- methylthio: CSCOCOC(C)=O; CSC[OH+]COC(C)=O; 198.2
- 4-fluorophenyl: CC(=O)OCOCc1ccc(F)cc1; CC(=O)OC[OH+]Cc1ccc(F)cc1; 198.5
- methyl: CCOCOC(C)=O; CC[OH+]COC(C)=O; 198.9
- benzyl: CC(=O)OCOCCc1ccccc1; CC(=O)OC[OH+]CCc1ccccc1; 199.4
- vinyl: C=CCOCOC(C)=O; C=CC[OH+]COC(C)=O; 199.8
- acetyl: CC(=O)COCOC(C)=O; CC(=O)C[OH+]COC(C)=O; 200.0
- hydroxymethyl: CC(=O)OCOCCO; CC(=O)OC[OH+]CCO; 200.3
- phenyl: CC(=O)OCOCc1ccccc1; CC(=O)OC[OH+]Cc1ccccc1; 200.5
- isopropyl: CC(=O)OCOCC(C)C; CC(=O)OC[OH+]CC(C)C; 201.2
- tert-butyl: CC(=O)OCOCC(C)(C)C; CC(=O)OC[OH+]CC(C)(C)C; 201.2
- cyclopropyl: CC(=O)OCOCC1CC1; CC(=O)OC[OH+]CC1CC1; 201.6
- trimethylsilyl: CC(=O)OCOC[Si](C)(C)C; CC(=O)OC[OH+]C[Si](C)(C)C; 203.5